Computed conformers (isolated molecules, atoms numbered as in the SMILES, hydrogens last, machine-learned potential, ±0.1 kcal/mol)

CN(C)[C@H]1C[C@@H](Cl)C(=O)O1

| conformer | shape | ΔE (kcal/mol) |
| --- | --- | --- |
| 1 | C1-N2-C4-C5 171° | 0.00 |
| 2 | C1-N2-C4-C5 172° | 0.25 |
| 3 | C1-N2-C4-C5 -178° | 2.41 |
| 4 | C1-N2-C4-C5 69° | 3.02 |
| 5 | C1-N2-C4-C5 75° | 3.86 |

CN(C)[C@H]1C[C@H](F)C(=O)O1

| conformer | shape | ΔE (kcal/mol) |
| --- | --- | --- |
| 1 | C1-N2-C4-C5 -56° | 0.00 |
| 2 | C1-N2-C4-C5 -62° | 0.13 |
| 3 | C1-N2-C4-C5 -168° | 1.85 |
| 4 | C1-N2-C4-C5 -177° | 2.35 |
| 5 | C1-N2-C4-C5 76° | 3.46 |

CN(C)[C@H]1C[C@@H](O)OC1=O

| conformer | shape | ΔE (kcal/mol) |
| --- | --- | --- |
| 1 | C1-N2-C4-C5 75°; C5-C6-O7-H21 43°; hydrogen bond O7-H···N2 2.05 Å | 0.00 |
| 2 | C1-N2-C4-C5 163°; C5-C6-O7-H21 -176° | 2.81 |
| 3 | C1-N2-C4-C5 54°; C5-C6-O7-H21 -176° | 3.52 |
| 4 | C1-N2-C4-C5 -70°; C5-C6-O7-H21 53° | 3.67 |
| 5 | C1-N2-C4-C5 55°; C5-C6-O7-H21 55° | 4.04 |